Electron affinities of radicals, computed (isolated molecules, 298.15 K, from a machine-learned potential, ±0.02 eV)

radical,anion,electron affinity (eV)
COC(=O)CC=CC(=O)[CH]CN,COC(=O)CC=CC(=O)[CH-]CN,2.236
COC(=O)[CH]C=CC(=O)CCN,COC(=O)[CH-]C=CC(=O)CCN,2.576